Calculated positions (Å), a relaxed molecule. Atoms in the order of the SMILES, hydrogens last

O=C(CCCl)/N=C\C(F)F

Positions:
O1 0.053 1.796 0.363
C2 -0.277 0.685 0.699
C3 0.591 -0.219 1.547
C4 2.047 -0.071 1.177
Cl5 2.325 -0.697 -0.476
N6 -1.557 0.165 0.444
C7 -1.943 -0.122 -0.726
C8 -1.114 -0.033 -1.982
F9 -1.774 0.744 -2.872
F10 -1.031 -1.280 -2.515
H11 0.262 -1.253 1.458
H12 0.448 0.085 2.587
H13 2.347 0.971 1.172
H14 2.688 -0.644 1.839
H15 -2.957 -0.485 -0.875
H16 -0.109 0.357 -1.839